Computed reaction energies (isolated molecules, 298.15 K, from a machine-learned potential, ±0.03 eV)

| reaction | type | ΔH (eV) |
| --- | --- | --- |
| O=Cc1coc(C(=O)O)n1 + NO (hydroxylamine) → O=C(O)c1nc(C=NO)co1 + O (water) | oxime formation | -0.692 |
| O=Cc1coc(C(=O)O)n1 + CO (methanol) → COC(O)c1coc(C(=O)O)n1 | addition of methanol to the carbonyl group | -0.447 |
| O=Cc1coc(C(=O)O)n1 + O[N+](=O)[O-] (nitric acid) → O=Cc1nc(C(=O)O)oc1[N+](=O)[O-] + O (water) | nitration of the aromatic ring with nitric acid | -0.678 |
| O=Cc1coc(C(=O)O)n1 + C#N (hydrogen cyanide) → N#CC(O)c1coc(C(=O)O)n1 | addition of hydrogen cyanide to the carbonyl group | -0.442 |
| CC(C)C1CC(C=O)CCC1=O + [H][H] (hydrogen) → CC(C)C1CC(C=O)CCC1O | hydrogenation of the C=O bond | -0.625 |
| CC(C)C1CC(C=O)CCC1=O + CN (methylamine) → CN=C1CCC(C=O)CC1C(C)C + O (water) | imine formation with methylamine | 0.014 |
| CC(C)C1CC(C=O)CCC1=O + ClCl (chlorine) → CC(C)C1CC(C=O)C(Cl)CC1=O + Cl (hydrogen chloride) | chlorination of a saturated carbon | -1.308 |
| CC(C)C1CC(C=O)CCC1=O + ClCl (chlorine) → CC(C)C1CC(Cl)(C=O)CCC1=O + Cl (hydrogen chloride) | chlorination of a saturated carbon | -1.349 |
| C[Si](C)(C)C=C=CC(N)=O + Cl (hydrogen chloride) → C[Si](C)(C)CC(Cl)=CC(N)=O | addition of hydrogen chloride to the C=C bond | -1.041 |
| C[Si](C)(C)C=C=CC(N)=O + C (methane) → C=C=C[Si](C)(C)C + CC(N)=O (acetamide) | exchange of groups with methane | 0.268 |
| C[Si](C)(C)C=C=CC(N)=O + Br (hydrogen bromide) → C[Si](C)(C)C=C(Br)CC(N)=O | addition of hydrogen bromide to the C=C bond | -0.950 |
| C[Si](C)(C)C=C=CC(N)=O + BrBr (bromine) → C[Si](C)(C)C=C(Br)C(Br)C(N)=O | addition of bromine to the C=C bond | -1.316 |